Reaction enthalpies from bond strengths, calculated (gas phase, 298.15 K, bond dissociation enthalpies in kJ/mol, machine-learned potential, ±3 kJ/mol)

O=C(Nc1cnsn1)c1ccccn1 + hydrogen, [H][H] → 2-formylpyridine, O=Cc1ccccn1 + Nc1cnsn1
Broken: C-N in O=C(Nc1cnsn1)c1ccccn1 389, H-H in hydrogen, [H][H] 435
Formed: C-H in 2-formylpyridine, O=Cc1ccccn1 391, N-H in Nc1cnsn1 390
ΔH = 824 - 781 = 43 kJ/mol

COC(=O)C(=O)CC(=O)c1ccco1 + chlorine, ClCl → hydrogen chloride, Cl + COC(=O)C(=O)CC(=O)c1ccc(Cl)o1
Broken: H-C in COC(=O)C(=O)CC(=O)c1ccco1 502, Cl-Cl in chlorine, ClCl 242
Formed: H-Cl in hydrogen chloride, Cl 431, C-Cl in COC(=O)C(=O)CC(=O)c1ccc(Cl)o1 422
ΔH = 744 - 853 = -109 kJ/mol